Conformers, calculated (isolated molecules, atoms numbered as in the SMILES, hydrogens last, from a machine-learned potential, ±0.1 kcal/mol)

C=C(C)/C=C(\C)c1ccc([N+](=O)[O-])cc1:

conformer: shape, relative energy (kcal/mol)
1: C1-C2-C4-C5 -43°; C4-C5-C7-C8 -146°; C9-C10-N11-O12 2°, 0.00
2: C1-C2-C4-C5 178°; C4-C5-C7-C8 145°; C9-C10-N11-O12 1°, 0.62

CCc1cnc([N+](=O)[O-])nc1Cc1cncc(B(O)O)c1:

1: C1-C2-C3-C4 -78°; N5-C6-N7-O8 -136°; N10-C11-C12-C13 110°; C11-C12-C13-C14 126°; C16-C17-B18-O19 -175°, 0.00
2: C1-C2-C3-C4 -79°; N5-C6-N7-O8 -46°; N10-C11-C12-C13 109°; C11-C12-C13-C14 125°; C16-C17-B18-O19 -178°, 1.32
3: C1-C2-C3-C4 94°; N5-C6-N7-O8 -48°; N10-C11-C12-C13 92°; C11-C12-C13-C14 124°; C16-C17-B18-O19 0°, 1.65
4: C1-C2-C3-C4 94°; N5-C6-N7-O8 -43°; N10-C11-C12-C13 95°; C11-C12-C13-C14 -59°; C16-C17-B18-O19 0°, 2.49

N#C[C@@](N)(CC(N)=O)C(F)F:

1: C2-C3-N4-H12 73°; C2-C3-C5-C6 -57°; C3-C5-C6-N7 125°; C5-C6-N7-H16 -14°; C2-C3-C9-F10 62°; hydrogen bond N4-H···O8 2.09 Å, 0.00
2: C2-C3-N4-H12 76°; C2-C3-C5-C6 -56°; C3-C5-C6-N7 127°; C5-C6-N7-H16 -11°; C2-C3-C9-F10 -53°; hydrogen bond N4-H···O8 2.07 Å, 1.31
3: C2-C3-N4-H12 -177°; C2-C3-C5-C6 -60°; C3-C5-C6-N7 157°; C5-C6-N7-H16 -10°; C2-C3-C9-F10 -63°; hydrogen bond N4-H···O8 2.16 Å, 1.66
4: C2-C3-N4-H12 -63°; C2-C3-C5-C6 55°; C3-C5-C6-N7 -155°; C5-C6-N7-H16 4°; C2-C3-C9-F10 -173°, 2.82
5: C2-C3-N4-H12 -73°; C2-C3-C5-C6 -75°; C3-C5-C6-N7 76°; C5-C6-N7-H16 -15°; C2-C3-C9-F10 -179°, 3.03

CS(=O)(=O)C/C=C\Oc1ccccc1:

1: C1-S2-C5-C6 64°; S2-C5-C6-C7 -103°; C6-C7-O8-C9 -152°; C7-O8-C9-C10 -152°, 0.00
2: C1-S2-C5-C6 -66°; S2-C5-C6-C7 99°; C6-C7-O8-C9 -150°; C7-O8-C9-C10 -156°, 0.05
3: C1-S2-C5-C6 65°; S2-C5-C6-C7 -101°; C6-C7-O8-C9 152°; C7-O8-C9-C10 154°, 0.05

COCNC(=O)NC(F)(F)F:

1: C1-O2-C3-N4 -70°; O2-C3-N4-C5 102°; C3-N4-C5-O6 8°; N4-C5-N7-C8 34°; C5-N7-C8-F9 171°, 0.00
2: C1-O2-C3-N4 68°; O2-C3-N4-C5 70°; C3-N4-C5-O6 165°; N4-C5-N7-C8 -174°; C5-N7-C8-F9 177°; hydrogen bond N7-H···O2 2.10 Å, 0.66
3: C1-O2-C3-N4 177°; O2-C3-N4-C5 -89°; C3-N4-C5-O6 -14°; N4-C5-N7-C8 -33°; C5-N7-C8-F9 68°, 1.90
4: C1-O2-C3-N4 -178°; O2-C3-N4-C5 69°; C3-N4-C5-O6 171°; N4-C5-N7-C8 -177°; C5-N7-C8-F9 59°; hydrogen bond N7-H···O2 2.11 Å, 2.13

CCOc1c(N(O)C(=O)[C@@]2(CC)CCCO2)n[nH]c1C(F)(F)F:

1: C1-C2-O3-C4 -178°; C2-O3-C4-C5 122°; C4-C5-N6-O7 97°; C5-N6-O7-H29 170°; C5-N6-C8-O9 -168°; hydrogen bond O7-H···O9 1.85 Å, 0.00
2: C1-C2-O3-C4 -173°; C2-O3-C4-C5 -17°; C4-C5-N6-O7 -79°; C5-N6-O7-H29 -135°; C5-N6-C8-O9 -3°; hydrogen bond O7-H···O16 1.80 Å, 0.98
3: C1-C2-O3-C4 -164°; C2-O3-C4-C5 116°; C4-C5-N6-O7 117°; C5-N6-O7-H29 -124°; C5-N6-C8-O9 -14°; hydrogen bond O7-H···O16 1.80 Å, 1.21
4: C1-C2-O3-C4 -164°; C2-O3-C4-C5 116°; C4-C5-N6-O7 115°; C5-N6-O7-H29 -122°; C5-N6-C8-O9 -17°; hydrogen bond O7-H···O16 1.79 Å, 1.85
5: C1-C2-O3-C4 165°; C2-O3-C4-C5 -115°; C4-C5-N6-O7 -95°; C5-N6-O7-H29 -166°; C5-N6-C8-O9 13°; hydrogen bond O7-H···O16 1.71 Å, 1.89